Calculated conformers (gas phase, atoms numbered as in the SMILES, hydrogens last, ±0.4 kJ/mol)

CON[C@H]1CSC[C@]2(OC)[C@H](N(C)C)C[C@H]12:

{"conformer": "1", "shape": "C1-O2-N3-C4 -121°; O2-N3-C4-C5 -179°; C7-C8-O9-C10 167°; C8-C11-N12-C13 72°", "delta_e_kj_per_mol": 0.00}
{"conformer": "2", "shape": "C1-O2-N3-C4 -133°; O2-N3-C4-C5 77°; C7-C8-O9-C10 -55°; C8-C11-N12-C13 73°", "delta_e_kj_per_mol": 13.20}
{"conformer": "3", "shape": "C1-O2-N3-C4 127°; O2-N3-C4-C5 173°; C7-C8-O9-C10 -56°; C8-C11-N12-C13 -164°", "delta_e_kj_per_mol": 14.30}
{"conformer": "4", "shape": "C1-O2-N3-C4 -133°; O2-N3-C4-C5 -54°; C7-C8-O9-C10 164°; C8-C11-N12-C13 72°", "delta_e_kj_per_mol": 16.57}
{"conformer": "5", "shape": "C1-O2-N3-C4 -124°; O2-N3-C4-C5 -174°; C7-C8-O9-C10 -56°; C8-C11-N12-C13 74°", "delta_e_kj_per_mol": 16.70}

CON[C@H]1CSC[C@]2(OC)[C@H]1C[C@@H]2N(C)C:

{"conformer": "1", "shape": "C1-O2-N3-C4 -133°; O2-N3-C4-C5 72°; C7-C8-O9-C10 -65°; C12-C13-N14-C15 -177°", "delta_e_kj_per_mol": 0.00}
{"conformer": "2", "shape": "C1-O2-N3-C4 -121°; O2-N3-C4-C5 179°; C7-C8-O9-C10 -69°; C12-C13-N14-C15 -177°", "delta_e_kj_per_mol": 1.96}
{"conformer": "3", "shape": "C1-O2-N3-C4 -130°; O2-N3-C4-C5 73°; C7-C8-O9-C10 -164°; C12-C13-N14-C15 -177°", "delta_e_kj_per_mol": 3.22}
{"conformer": "4", "shape": "C1-O2-N3-C4 -131°; O2-N3-C4-C5 66°; C7-C8-O9-C10 54°; C12-C13-N14-C15 61°", "delta_e_kj_per_mol": 14.10}
{"conformer": "5", "shape": "C1-O2-N3-C4 125°; O2-N3-C4-C5 65°; C7-C8-O9-C10 56°; C12-C13-N14-C15 -178°", "delta_e_kj_per_mol": 16.12}